# Computed enthalpies of isomers of C9H6BrNO2 (gas phase, 298.15 K, ±2 kJ/mol)

isomer: relative enthalpy (kJ/mol)
O=[N+]([O-])c1ccc(C=C=CBr)cc1: 502
O=C(O)c1cccc2cc(Br)[nH]c12: 2
O=C(O)c1ccc2c(Br)c[nH]c2c1: 16
NC(=O)c1cc2ccc(Br)cc2o1: 55
COC(=O)c1cccc(Br)c1C#N: 114
O=C(O)c1cc2cccc(Br)c2[nH]1: 0
CC(=O)Oc1cccc(C#N)c1Br: 103
N#CCOC(=O)c1cccc(Br)c1: 115
N#Cc1cccc(C(=O)OCBr)c1: 95
C#Cc1oc(C#N)c(CCO)c1Br: 378
O=C(O)c1c[nH]c2cc(Br)ccc12: 2
NC(=O)c1ccc2cc(Br)oc2c1: 73